Geometry of CS(=O)(=O)[C@@H]1C[C@H](O)NC[C@@]1(F)C(F)(F)F, C7H11F4NO3S, computed (isolated molecules, Å, at the energy minimum)

Rotational constants (GHz): 0.583, 0.497, 0.325

27
CS(=O)(=O)[C@@H]1C[C@H](O)NC[C@@]1(F)C(F)(F)F
H 2.085 -2.847 1.743
H -3.516 -0.030 -2.209
C -2.112 0.142 -0.914
H -0.878 0.234 -2.503
O 1.344 -0.280 2.800
O -3.045 -0.626 -1.620
H 1.167 -2.660 0.225
F 2.783 0.892 0.766
H -1.944 -1.308 0.667
C -0.250 1.632 -1.176
F 2.266 2.445 -0.608
H -0.861 -1.568 -0.702
S 0.597 -1.111 1.909
C -0.213 -0.035 0.693
N -1.293 0.891 -1.850
H -0.699 2.400 -0.543
H 2.518 -1.538 0.600
C -1.302 -0.809 -0.054
H -2.606 0.879 -0.268
H -0.675 0.696 1.364
C 0.655 0.746 -0.301
O -0.444 -1.951 2.427
F 1.277 2.354 1.303
H 0.371 2.127 -1.918
C 1.711 -2.138 1.007
C 1.767 1.612 0.313
F 1.297 -0.148 -1.149